## Computed conformers (gas phase, atoms numbered as in the SMILES, hydrogens last, ±0.4 kJ/mol)

### COc1ccnc2c(Cl)cc(OC(F)(F)F)nc12

conformer	shape	relative energy (kJ/mol)
1	C1-O2-C3-C4 -1°; C10-C11-O12-C13 179°; C11-O12-C13-F14 -61°	0.00
2	C1-O2-C3-C4 174°; C10-C11-O12-C13 -179°; C11-O12-C13-F14 61°	7.55
3	C1-O2-C3-C4 0°; C10-C11-O12-C13 0°; C11-O12-C13-F14 -180°	10.92

### CN(C)C(=O)CCC(=O)C1CCC1

conformer	shape	relative energy (kJ/mol)
1	C1-N2-C4-O5 6°; N2-C4-C6-C7 172°; C4-C6-C7-C8 -67°; C6-C7-C8-O9 -20°; C7-C8-C10-C11 -84°	0.00
2	C1-N2-C4-O5 174°; N2-C4-C6-C7 172°; C4-C6-C7-C8 -66°; C6-C7-C8-O9 -23°; C7-C8-C10-C11 -178°	0.00
3	C1-N2-C4-O5 -7°; N2-C4-C6-C7 -171°; C4-C6-C7-C8 66°; C6-C7-C8-O9 22°; C7-C8-C10-C11 176°	0.05
4	C1-N2-C4-O5 7°; N2-C4-C6-C7 177°; C4-C6-C7-C8 -65°; C6-C7-C8-O9 -37°; C7-C8-C10-C11 168°	2.28
5	C1-N2-C4-O5 173°; N2-C4-C6-C7 -178°; C4-C6-C7-C8 -177°; C6-C7-C8-O9 7°; C7-C8-C10-C11 -173°	7.18

### OCBCCl

conformer	shape	relative energy (kJ/mol)
1	H6-O1-C2-B3 -178°; O1-C2-B3-C4 2°; C2-B3-C4-Cl5 93°	0.00
2	H6-O1-C2-B3 60°; O1-C2-B3-C4 6°; C2-B3-C4-Cl5 -88°	0.79
3	H6-O1-C2-B3 180°; O1-C2-B3-C4 0°; C2-B3-C4-Cl5 -179°	2.92
4	H6-O1-C2-B3 -180°; O1-C2-B3-C4 -180°; C2-B3-C4-Cl5 0°	3.66
5	H6-O1-C2-B3 -7°; O1-C2-B3-C4 -179°; C2-B3-C4-Cl5 0°	6.65

### C=C(C)[C@H]1CC[C@@H](OC)C1=O

conformer	shape	relative energy (kJ/mol)
1	C1-C2-C4-C5 111°; C6-C7-O8-C9 -174°	0.00
2	C1-C2-C4-C5 -11°; C6-C7-O8-C9 -163°	4.54
3	C1-C2-C4-C5 -111°; C6-C7-O8-C9 -172°	5.63
4	C1-C2-C4-C5 -100°; C6-C7-O8-C9 -163°	7.12